# Computed tautomeric equilibria (gas phase, 298.15 K, ±0.4 kcal/mol)

tautomer A,tautomer B,ΔH (A to B) (kcal/mol),ΔG (A to B) (kcal/mol)
CC(=O)CC(=O)N=[N+]=[N-],C=C(O)CC(=O)N=[N+]=[N-],9.7,10.9
CC(=O)CC(=O)N=[N+]=[N-],CC(=O)C=C(O)N=[N+]=[N-],1.7,2.8
CC(=O)CC(=O)N=[N+]=[N-],C=C(O)C=C(O)N=[N+]=[N-],22.1,23.3
CC(=O)CC(=O)N=[N+]=[N-],CC(O)=CC(=O)N=[N+]=[N-],-4.3,-2.9
CC(=O)N=[N+]=[N-],C=C(O)N=[N+]=[N-],21.4,21.8
CCCC(=O)N=[N+]=[N-],CCC=C(O)N=[N+]=[N-],20.8,20.4
CN(C)CC(=O)N=[N+]=[N-],CN(C)C=C(O)N=[N+]=[N-],14.9,14.9
CSCC(=O)N=[N+]=[N-],CSC=C(O)N=[N+]=[N-],14.7,14.9
N#CCC(=O)N=[N+]=[N-],N#CC=C(O)N=[N+]=[N-],10.6,11.1
N#CCCC(=O)N=[N+]=[N-],N#CCC=C(O)N=[N+]=[N-],20.0,20.5
[N-]=[N+]=NC(=O)CC(=O)O,[N-]=[N+]=NC(O)=CC(=O)O,3.4,4.8
[N-]=[N+]=NC(=O)CC(=O)O,[N-]=[N+]=NC(=O)C=C(O)O,5.2,6.6